**Computed isomers (gas phase, 298.15 K)**

C9H18N2O2 (±0.2 kcal/mol)

| isomer | ΔH relative to the lowest isomer listed (kcal/mol) |
| --- | --- |
| NC[C@H]1CCCOC[C@H](/C=N/O)C1 | 0.0 |
| NC[C@H]1CCCOC[C@H](/C=N\O)C1 | 0.6 |
| NC[C@H]1CCCOC[C@@H](/C=N\O)C1 | 1.0 |
| NC[C@H]1CCCOC[C@@H](/C=N/O)C1 | 1.1 |

C9H12N2O (±0.2 kcal/mol)

| isomer | ΔH relative to the lowest isomer listed (kcal/mol) |
| --- | --- |
| C/N=C(/O)Cc1ccc(N)cc1 | 0.0 |
| C/N=C(\O)Cc1ccc(N)cc1 | 0.3 |

C11H10N2O2 (±0.7 kcal/mol)

| isomer | ΔH relative to the lowest isomer listed (kcal/mol) |
| --- | --- |
| N#C[C@H]1COC(=O)[C@@H]1c1ccc(N)cc1 | 0.0 |
| N#Cc1ccc([C@H]2COC(=O)[C@@H]2N)cc1 | 1.4 |
| N#Cc1ccc([C@H]2C(=O)OC[C@@H]2N)cc1 | 1.4 |
| N#Cc1ccc([C@H]2N[C@H]2CC(=O)O)cc1 | 13.7 |
| C=C[C@H](OC(=O)CC#N)c1ccncc1 | 23.4 |
| C=C[C@H](C#N)OC(=O)Cc1ccncc1 | 26.0 |
| O=[N+]([O-])c1ccc(C2C=CNC=C2)cc1 | 79.9 |
| N#C[C@H]1CC[C@@H]1c1ccc([N+](=O)[O-])cc1 | 82.4 |
| O=[N+]([O-])c1ccc(N2C=CC=CC2)cc1 | 84.6 |
| N#CC[C@H]1C[C@@H]1c1ccc([N+](=O)[O-])cc1 | 84.8 |
| CC#CCC(=N)c1ccc([N+](=O)[O-])cc1 | 103.1 |
| C#CC[N@]1C[C@H]1c1ccc([N+](=O)[O-])cc1 | 131.9 |